**Enthalpies of isomers (computed, gas phase, 298.15 K)**

C5H11ClN2 (±0.4 kcal/mol):

| isomer | enthalpy above the lowest of these (kcal/mol) |
| --- | --- |
| CN(C)C/N=C/CCl | 34.1 |
| NCN1CC[C@H](Cl)C1 | 17.3 |
| Cl[C@H]1CNCCCN1 | 16.7 |
| ClC1NCCCCN1 | 13.1 |
| N[C@H]1NCCC[C@@H]1Cl | 3.9 |
| N[C@H]1CCC[C@H](Cl)N1 | 0.0 |

C5H8OS (±0.3 kcal/mol):

| isomer | enthalpy above the lowest of these (kcal/mol) |
| --- | --- |
| C#CCC[S@](C)=O | 10.8 |
| C#CCOCSC | 10.0 |
| CC#CC[S@](C)=O | 6.6 |
| C#CCCOCS | 6.3 |
| CC#CCOCS | 4.4 |
| C#CCCSCO | 0.0 |

C9H8F3N3O3 (±0.8 kcal/mol):

| isomer | enthalpy above the lowest of these (kcal/mol) |
| --- | --- |
| ONc1ccc2nnoc2c1C[C@H](O)C(F)(F)F | 29.1 |
| OCc1onc2cc(NCOC(F)(F)F)ncc12 | 4.3 |
| COC(=O)Cc1c(C#N)oc(NN)c1C(F)(F)F | 0.0 |

C6H12NOP (±0.19 kcal/mol):

| isomer | enthalpy above the lowest of these (kcal/mol) |
| --- | --- |
| C/C(=C/P(C)C)C(N)=O | 0.2 |
| C/C(=C\P(C)C)C(N)=O | 0.0 |

C11H20O (±0.2 kcal/mol):

| isomer | enthalpy above the lowest of these (kcal/mol) |
| --- | --- |
| C1CCO[C@H]2CCCC[C@H]2CC1 | 0.1 |
| C1CCO[C@H]2CCCC[C@@H]2CC1 | 0.0 |

C14H18N4O3 (±0.3 kcal/mol):

| isomer | enthalpy above the lowest of these (kcal/mol) |
| --- | --- |
| C[C@H]1CC[C@]2(C(=O)Nc3ncncn3)CCOC[C@@]12C=O | 8.3 |
| C[C@H]1CC[C@@]2(C(=O)Nc3ncncn3)CCOC[C@]12C=O | 6.8 |
| C[C@H]1CC[C@@]2(C(=O)Nc3ncncn3)CCOC[C@@]12C=O | 2.5 |
| C[C@H]1CC[C@]2(C(=O)Nc3ncncn3)CCOC[C@]12C=O | 0.0 |